Computed positions (nm), relaxed molecules. Atoms in the order of the SMILES, hydrogens last

C=CCSSCC#N

Positions:
C1 -0.0326 0.2138 0.0667
C2 0.0627 0.1860 -0.0222
C3 0.0485 0.0785 -0.1238
S4 0.1639 -0.0613 -0.0954
S5 0.1225 -0.1237 0.0926
C6 -0.0144 -0.2410 0.0667
C7 -0.1382 -0.1735 0.0295
N8 -0.2342 -0.1165 -0.0008
H9 -0.1261 0.1593 0.0670
H10 -0.0193 0.2916 0.1405
H11 0.1567 0.2399 -0.0207
H12 -0.0531 0.0406 -0.1284
H13 0.0781 0.1124 -0.2233
H14 0.0133 -0.3130 -0.0099
H15 -0.0281 -0.2933 0.1613

S[C@H]1C=CCC[C@H]1Cc1ccccc1

Positions:
S1 0.0922 -0.0070 0.2454
C2 0.1234 0.0018 0.0646
C3 0.2688 -0.0228 0.0390
C4 0.3146 -0.1334 -0.0202
C5 0.2261 -0.2449 -0.0678
C6 0.0848 -0.2334 -0.0119
C7 0.0352 -0.0898 -0.0211
C8 -0.1142 -0.0778 0.0098
C9 -0.1660 0.0623 -0.0082
C10 -0.1975 0.1427 0.1013
C11 -0.2414 0.2737 0.0833
C12 -0.2547 0.3259 -0.0447
C13 -0.2242 0.2464 -0.1548
C14 -0.1803 0.1159 -0.1363
H15 0.1650 -0.1169 0.2678
H16 0.0990 0.1058 0.0420
H17 0.3380 0.0531 0.0736
H18 0.4212 -0.1440 -0.0358
H19 0.2704 -0.3410 -0.0407
H20 0.2228 -0.2433 -0.1771
H21 0.0830 -0.2651 0.0928
H22 0.0171 -0.2998 -0.0660
H23 0.0506 -0.0557 -0.1243
H24 -0.1326 -0.1117 0.1118
H25 -0.1677 -0.1455 -0.0573
H26 -0.1872 0.1025 0.2012
H27 -0.2654 0.3345 0.1694
H28 -0.2888 0.4275 -0.0588
H29 -0.2350 0.2860 -0.2549
H30 -0.1573 0.0543 -0.2225

Cc1ccc(/C=C/C(N)=O)cc1

Positions:
C1 -0.2611 0.2382 -0.2313
C2 -0.1621 0.1505 -0.1602
C3 -0.1701 0.1297 -0.0224
C4 -0.0772 0.0510 0.0439
C5 0.0275 -0.0101 -0.0259
C6 0.1284 -0.0939 0.0385
C7 0.1321 -0.1313 0.1670
C8 0.2434 -0.2168 0.2154
N9 0.2356 -0.2502 0.3475
O10 0.3359 -0.2531 0.1452
C11 0.0354 0.0108 -0.1638
C12 -0.0580 0.0895 -0.2298
H13 -0.3521 0.2500 -0.1728
H14 -0.2195 0.3376 -0.2483
H15 -0.2879 0.1967 -0.3282
H16 -0.2504 0.1761 0.0335
H17 -0.0863 0.0377 0.1509
H18 0.2092 -0.1300 -0.0243
H19 0.0559 -0.1013 0.2379
H20 0.3028 -0.3158 0.3829
H21 0.1523 -0.2333 0.4005
H22 0.1157 -0.0357 -0.2195
H23 -0.0499 0.1037 -0.3368

COC/C=N\N

Positions:
C1 0.0594 -0.0058 0.1700
O2 0.0674 0.0791 0.0573
C3 -0.0589 0.0975 -0.0052
C4 -0.1151 -0.0285 -0.0656
N5 -0.0545 -0.1013 -0.1518
N6 0.0699 -0.0592 -0.1921
H7 0.0284 -0.1067 0.1418
H8 -0.0113 0.0339 0.2434
H9 0.1585 -0.0095 0.2141
H10 -0.0417 0.1707 -0.0842
H11 -0.1301 0.1394 0.0666
H12 -0.2149 -0.0607 -0.0390
H13 0.1186 -0.1355 -0.2357
H14 0.1242 -0.0136 -0.1197